Isomers of C6H4N4O2 (computed, gas phase, 298.15 K, ±0.5 kcal/mol)

| isomer | relative enthalpy (kcal/mol) |
| --- | --- |
| O=[N+]([O-])c1nc2ncccc2[nH]1 | 79.7 |
| Cc1nncc(C(=O)OC#N)n1 | 66.0 |
| O=CCc1nncc2onnc12 | 90.3 |
| O=[N+]([O-])c1ccc2[nH]nnc2c1 | 96.8 |
| O=C(O)c1ncc2nc[nH]c2n1 | 0.0 |
| N#CNc1nnccc1C(=O)O | 39.0 |
| [N-]=[N+]=NC(=O)c1ncccc1O | 47.6 |
| N#Cc1nc(N)ccc1[N+](=O)[O-] | 84.5 |